**Conformers of FC(F)(F)[C@H]1CC[C@H](c2ccc(Cl)cc2)C1, calculated (isolated molecules, atoms numbered as in the SMILES, hydrogens last, ±0.1 kcal/mol)**

conformer: shape | ΔE (kcal/mol)
- 1: F1-C2-C5-C6 57°; C7-C8-C9-C10 -58° | 0.00
- 2: F1-C2-C5-C6 57°; C7-C8-C9-C10 -141° | 0.91